# Computed conformers (gas phase, atoms numbered as in the SMILES, hydrogens last, ±0.1 kcal/mol)

## C[C@@H]1C[C@@H](C(N)=O)[C@@]2(Br)SSC[C@H]12

| conformer | shape | relative energy (kcal/mol) |
| --- | --- | --- |
| 1 | C3-C4-C5-N6 -149°; C4-C5-N6-H21 -11° | 0.00 |
| 2 | C3-C4-C5-N6 120°; C4-C5-N6-H21 14° | 2.86 |

## C[C@@H]1C[C@@H](C(N)=O)[C@]2(Br)SSC[C@@H]12

| conformer | shape | relative energy (kcal/mol) |
| --- | --- | --- |
| 1 | C3-C4-C5-N6 165°; C4-C5-N6-H21 -174° | 0.00 |
| 2 | C3-C4-C5-N6 -13°; C4-C5-N6-H21 15° | 1.29 |

## C[C@@H]1C[C@H](C(N)=O)[C@@]2(Br)SSC[C@@H]12

| conformer | shape | relative energy (kcal/mol) |
| --- | --- | --- |
| 1 | C3-C4-C5-N6 171°; C4-C5-N6-H21 13° | 0.00 |
| 2 | C3-C4-C5-N6 139°; C4-C5-N6-H21 20° | 3.02 |
| 3 | C3-C4-C5-N6 180°; C4-C5-N6-H21 171° | 3.24 |

## CCc1ccc(CO)[nH]1

| conformer | shape | relative energy (kcal/mol) |
| --- | --- | --- |
| 1 | C1-C2-C3-C4 114°; C5-C6-C7-O8 123°; C6-C7-O8-H19 -54° | 0.00 |
| 2 | C1-C2-C3-C4 112°; C5-C6-C7-O8 -126°; C6-C7-O8-H19 55° | 0.01 |
| 3 | C1-C2-C3-C4 -116°; C5-C6-C7-O8 139°; C6-C7-O8-H19 172° | 1.45 |
| 4 | C1-C2-C3-C4 119°; C5-C6-C7-O8 145°; C6-C7-O8-H19 170° | 1.46 |